Calculated enthalpies of isomers (isolated molecules, 298.15 K, from a machine-learned potential, ±0.2 kcal/mol):

**C12H15NOS**

isomer: relative enthalpy (kcal/mol)
C=C[C@@H](OC/C=C\S)c1ccc(N)cc1: 0.0
C=C[C@@H](OC/C=C/S)c1ccc(N)cc1: 0.1

**C5H11N3OS**

C[S@@](=O)C[C@@](N)(C#N)CN: 0.7
C[S@@](=O)C[C@](N)(C#N)CN: 0.0

**C8H10O2**

C=C/C=C\C=C\OC(C)=O: 1.6
C=C/C=C/C=C\OC(C)=O: 0.0
C=C/C=C\C=C/OC(C)=O: 1.5
C=C/C=C/C=C/OC(C)=O: 0.2